Vibrations of N#CC#C[C@]1(Cl)CCC[C@]1(N)C(F)F, C9H9ClF2N2 (computed, isolated molecules, harmonic):

Frequencies (harmonic, cm-1): 47, 52, 67, 85, 124, 162, 190, 206, 242, 251, 297, 313, 337, 347, 367, 413, 463, 473, 508, 521, 570, 591, 688, 731, 784, 816, 872, 904, 916, 929, 1001, 1042, 1052, 1069, 1117, 1128, 1132, 1186, 1204, 1251, 1272, 1308, 1322, 1339, 1348, 1363, 1390, 1420, 1485, 1491, 1515, 1660, 2201, 2347, 3065, 3082, 3096, 3110, 3118, 3134, 3157, 3504, 3590
Zero-point energy: 447 kJ/mol
Entropy at 298.15 K (vibrations below 60 cm^-1 counted as 60): 492.7 J/(mol K)
Rotational constants (GHz): 0.734, 0.455, 0.424